**Computed bond strengths (gas phase, 298.15 K, ±0.5 kcal/mol)**

**FC(F)c1ccncc1**

| bond | radicals formed | bond dissociation enthalpy (kcal/mol) |
| --- | --- | --- |
| C-H | FC(F)c1[c]cncc1 + [H] | 114.0 |
| C-H | FC(F)c1c[c]ncc1 + [H] | 107.8 |
| C-F | [F] + F[CH]c1ccncc1 | 107.3 |
| C-C | F[CH]F + [c]1ccncc1 | 104.3 |
| C-H | F[C](F)c1ccncc1 + [H] | 93.3 |

**N#CCC(=O)CO[N+](=O)[O-]**

| bond | radicals formed | bond dissociation enthalpy (kcal/mol) |
| --- | --- | --- |
| C-C | [C]#N + [CH2]C(=O)CO[N+](=O)[O-] | 111.0 |
| C-H | N#CCC(=O)[CH]O[N+](=O)[O-] + [H] | 90.6 |
| C-H | N#C[CH]C(=O)CO[N+](=O)[O-] + [H] | 89.7 |
| C-C | N#CC[C]=O + [CH2]O[N+](=O)[O-] | 82.7 |
| C-C | [CH2]C#N + O=[C]CO[N+](=O)[O-] | 75.0 |
| C-O | [CH2]C(=O)CC#N + [O][N+](=O)[O-] | 72.5 |
| N-O | N#CCC(=O)C[O] + O=[N+][O-] | 39.9 |

**Clc1ccc(CC=C=Cc2ccncc2)cc1**

| bond | radicals formed | bond dissociation enthalpy (kcal/mol) |
| --- | --- | --- |
| C-H | Clc1[c]cc(CC=C=Cc2ccncc2)cc1 + [H] | 114.4 |
| C-H | Clc1ccc(CC=C=Cc2[c]cncc2)cc1 + [H] | 113.4 |
| C-H | Clc1c[c]c(CC=C=Cc2ccncc2)cc1 + [H] | 112.8 |
| C-H | Clc1ccc(CC=C=Cc2c[c]ncc2)cc1 + [H] | 107.2 |
| C-Cl | [Cl] + C(=CCc1cc[c]cc1)=Cc1ccncc1 | 97.0 |
| C-C | [CH]=C=CCc1ccc(Cl)cc1 + [c]1ccncc1 | 95.8 |
| C-C | Clc1cc[c]cc1 + [CH2]C=C=Cc1ccncc1 | 91.4 |
| C-H | Clc1ccc(CC=C=[C]c2ccncc2)cc1 + [H] | 86.1 |
| C-H | Clc1ccc(C[C]=C=Cc2ccncc2)cc1 + [H] | 83.0 |
| C-H | Clc1ccc([CH]C=C=Cc2ccncc2)cc1 + [H] | 80.4 |
| C-C | [CH2]c1ccc(Cl)cc1 + [CH]=C=Cc1ccncc1 | 62.3 |

**NCc1cnc(NCC2CCCC3SCCCCC23)n1C(N)=O**

| bond | radicals formed | bond dissociation enthalpy (kcal/mol) |
| --- | --- | --- |
| C-H | NCc1[c]nc(NCC2CCCC3SCCCCC23)n1C(N)=O + [H] | 114.6 |
| C-N | NCc1cn[c]n1C(N)=O + [NH]CC1CCCC2SCCCCC12 | 109.6 |
| C-N | NCc1cnc(NCC2CCCC3SCCCCC23)n1[C]=O + [NH2] | 102.6 |
| N-H | [NH]Cc1cnc(NCC2CCCC3SCCCCC23)n1C(N)=O + [H] | 101.3 |
| C-H | NCc1cnc(NCC2CC[CH]C3SCCCCC23)n1C(N)=O + [H] | 99.4 |
| C-H | NCc1cnc(NCC2C[CH]CC3SCCCCC23)n1C(N)=O + [H] | 99.1 |
| N-H | [NH]C(=O)n1c(CN)cnc1NCC1CCCC2SCCCCC12 + [H] | 98.3 |
| C-C | [CH2]N + NC(=O)n1[c]cnc1NCC1CCCC2SCCCCC12 | 97.9 |
| C-H | NCc1cnc(NCC2CCCC3SCC[CH]CC23)n1C(N)=O + [H] | 97.4 |
| C-H | NCc1cnc(NCC2[CH]CCC3SCCCCC23)n1C(N)=O + [H] | 96.7 |
| C-H | NCc1cnc(NCC2CCCC3SCCC[CH]C23)n1C(N)=O + [H] | 95.4 |
| C-H | NCc1cnc(NCC2CCCC3SC[CH]CCC23)n1C(N)=O + [H] | 95.0 |
| C-H | NCc1cnc(NC[C]2CCCC3SCCCCC23)n1C(N)=O + [H] | 94.7 |
| C-H | NCc1cnc(NCC2CCCC3SCCCC[C]23)n1C(N)=O + [H] | 90.9 |
| C-H | NCc1cnc(NCC2CCCC3S[CH]CCCC23)n1C(N)=O + [H] | 90.3 |
| C-H | NCc1cnc(N[CH]C2CCCC3SCCCCC23)n1C(N)=O + [H] | 89.7 |
| C-H | NCc1cnc(NCC2CCC[C]3SCCCCC32)n1C(N)=O + [H] | 89.3 |
| C-H | N[CH]c1cnc(NCC2CCCC3SCCCCC23)n1C(N)=O + [H] | 85.5 |
| N-H | NCc1cnc([N]CC2CCCC3SCCCCC23)n1C(N)=O + [H] | 82.2 |
| C-C | [CH2]Nc1ncc(CN)n1C(N)=O + [CH]1CCCC2SCCCCC12 | 77.3 |
| C-N | [NH2] + [CH2]c1cnc(NCC2CCCC3SCCCCC23)n1C(N)=O | 74.1 |
| C-N | NCC1=CN=C(NCC2CCCC3SCCCCC23)[N]1 + N[C]=O | 72.2 |
| C-N | [NH]c1ncc(CN)n1C(N)=O + [CH2]C1CCCC2SCCCCC12 | 64.9 |

**C#CC(C)(C)CC=O**

| bond | radicals formed | bond dissociation enthalpy (kcal/mol) |
| --- | --- | --- |
| C-H | [C]#CC(C)(C)CC=O + [H] | 133.3 |
| C-C | [C]#C + C[C](C)CC=O | 120.8 |
| C-H | C#CC([CH2])(C)CC=O + [H] | 103.4 |
| C-H | C#CC(C)(C)[CH]C=O + [H] | 92.5 |
| C-H | C#CC(C)(C)C[C]=O + [H] | 89.1 |
| C-C | C#CC([CH2])(C)C + [CH]=O | 84.1 |
| C-C | C#C[C](C)CC=O + [CH3] | 76.5 |
| C-C | C#C[C](C)C + [CH2]C=O | 68.6 |

**COC(=O)N1CCC(N)CC1**

| bond | radicals formed | bond dissociation enthalpy (kcal/mol) |
| --- | --- | --- |
| C-H | COC(=O)N1C[CH]C(N)CC1 + [H] | 101.2 |
| N-H | COC(=O)N1CCC([NH])CC1 + [H] | 100.8 |
| C-H | [CH2]OC(=O)N1CCC(N)CC1 + [H] | 99.0 |
| C-N | CO[C]=O + NC1CC[N]CC1 | 97.7 |
| C-O | C[O] + NC1CCN([C]=O)CC1 | 97.6 |
| C-H | COC(=O)N1[CH]CC(N)CC1 + [H] | 93.7 |
| C-H | COC(=O)N1CC[C](N)CC1 + [H] | 91.0 |
| C-N | COC(=O)N1CC[CH]CC1 + [NH2] | 86.5 |
| C-O | [CH3] + NC1CCN(C([O])=O)CC1 | 84.8 |

**CC#CC(O)C=Cc1ccc(F)cc1**

| bond | radicals formed | bond dissociation enthalpy (kcal/mol) |
| --- | --- | --- |
| C-F | CC#CC(O)C=Cc1cc[c]cc1 + [F] | 126.6 |
| C-C | [CH3] + [C]#CC(O)C=Cc1ccc(F)cc1 | 125.9 |
| C-C | [CH]=CC(O)C#CC + Fc1cc[c]cc1 | 118.0 |
| C-H | CC#CC(O)C=Cc1c[c]c(F)cc1 + [H] | 115.1 |
| C-H | CC#CC(O)C=Cc1[c]cc(F)cc1 + [H] | 112.3 |
| C-H | CC#CC(O)[C]=Cc1ccc(F)cc1 + [H] | 110.1 |
| O-H | CC#CC([O])C=Cc1ccc(F)cc1 + [H] | 107.3 |
| C-H | CC#CC(O)C=[C]c1ccc(F)cc1 + [H] | 104.6 |
| C-C | [C]#CC + O[CH]C=Cc1ccc(F)cc1 | 99.7 |
| C-H | [CH2]C#CC(O)C=Cc1ccc(F)cc1 + [H] | 91.2 |
| C-C | CC#C[CH]O + [CH]=Cc1ccc(F)cc1 | 85.6 |
| C-H | CC#C[C](O)C=Cc1ccc(F)cc1 + [H] | 69.5 |
| C-O | CC#C[CH]C=Cc1ccc(F)cc1 + [OH] | 68.0 |

**CC=Cc1cccc(C=O)c1**

| bond | radicals formed | bond dissociation enthalpy (kcal/mol) |
| --- | --- | --- |
| C-C | [CH]=CC + O=Cc1c[c]ccc1 | 116.9 |
| C-H | CC=Cc1cc[c]c(C=O)c1 + [H] | 113.8 |
| C-H | CC=Cc1c[c]cc(C=O)c1 + [H] | 112.8 |
| C-H | CC=Cc1[c]c(C=O)ccc1 + [H] | 112.7 |
| C-H | CC=Cc1[c]ccc(C=O)c1 + [H] | 112.2 |
| C-H | C[C]=Cc1cccc(C=O)c1 + [H] | 107.9 |
| C-H | CC=[C]c1cccc(C=O)c1 + [H] | 104.3 |
| C-C | [CH3] + [CH]=Cc1cccc(C=O)c1 | 101.7 |
| C-C | CC=Cc1c[c]ccc1 + [CH]=O | 99.1 |
| C-H | CC=Cc1cccc([C]=O)c1 + [H] | 90.9 |
| C-H | [CH2]C=Cc1cccc(C=O)c1 + [H] | 83.1 |